# Bond lengths and angles of CC/N=C\C=C/NC(C)=O (calculated, gas phase, atoms numbered as in the SMILES, hydrogens last)

bond	length (Å)
C1-C2	1.515
C2-N3	1.460
N3=C4	1.279
C4-C5	1.455
C5=C6	1.346
C6-N7	1.384
N7-C8	1.381
C8-C9	1.505
C8=O10	1.211

angle	value (degrees)
C1-C2-N3	109.9
C2-N3-C4	118.3
N3-C4-C5	127.9
C4-C5-C6	124.4
C5-C6-N7	125.8
C6-N7-C8	121.9
N7-C8-C9	114.8
N7-C8-O10	122.1
C9-C8-O10	123.1